Electron affinities of radicals (computed, gas phase, 298.15 K, ±2 kJ/mol)

radical	anion	electron affinity (kJ/mol)
[CH2]C(=O)Nc1cc2ccc(Br)cc2o1	[CH2-]C(=O)Nc1cc2ccc(Br)cc2o1	225
CC(=O)[N]c1cc2ccc(Br)cc2o1	CC(=O)[N-]c1cc2ccc(Br)cc2o1	283
O=[N+]([O-])C[N]c1cccc(Cl)c1	O=[N+]([O-])C[N-]c1cccc(Cl)c1	267